# Enthalpies of isomers of C9H10ClNO (calculated, isolated molecules, 298.15 K, machine-learned potential, ±2 kJ/mol)

isomer                     relative enthalpy (kJ/mol)
NC(=O)[C@@H](Cl)Cc1ccccc1  0
C[C@@H](Cl)NC(=O)c1ccccc1  11
CN(C=O)Cc1ccc(Cl)cc1       62
NCCC(=O)c1cccc(Cl)c1       74
CC(=O)C[C@@H](Cl)c1ccncc1  80
CC(=O)[C@@H](Cl)Cc1ccncc1  83
CC(=N)OCc1ccc(Cl)cc1       88
COC(=N)Cc1ccc(Cl)cc1       94
N=C(Cc1ccccc1)OCCl         94
CC[C@@H](N=O)c1ccc(Cl)cc1  277
Cc1ccc([C@@H](CCl)N=O)cc1  278
O=N[C@@H](CCCl)c1ccccc1    280